**Bond dissociation enthalpies of CC(C)(C)C1CN(c2ccccc2)CCO1 (calculated, isolated molecules, 298.15 K, machine-learned potential, ±0.03 eV)**

bond,radicals formed,bond dissociation enthalpy (eV)
C-C,C[C](C)C + [CH]1CN(c2ccccc2)CCO1,3.708
C-C,[CH3] + C[C](C)C1CN(c2ccccc2)CCO1,3.782
C-H,CC(C)(C)C1CN(c2ccccc2)[CH]CO1 + [H],3.959
C-H,CC(C)(C)C1[CH]N(c2ccccc2)CCO1 + [H],3.986
C-N,CC(C)(C)C1C[N]CCO1 + [c]1ccccc1,4.125
C-H,CC(C)(C)[C]1CN(c2ccccc2)CCO1 + [H],4.165
C-H,CC(C)(C)C1CN(c2ccccc2)C[CH]O1 + [H],4.212
C-H,[CH2]C(C)(C)C1CN(c2ccccc2)CCO1 + [H],4.415
C-H,CC(C)(C)C1CN(c2[c]cccc2)CCO1 + [H],4.823
C-H,CC(C)(C)C1CN(c2c[c]ccc2)CCO1 + [H],4.868
C-H,CC(C)(C)C1CN(c2cc[c]cc2)CCO1 + [H],4.919